**Computed isomers (gas phase, 298.15 K)**

C7H16O3SSi (±0.2 kcal/mol):

isomer: ΔH relative to the lowest isomer listed (kcal/mol)
C[Si](C)(C)[C@@H]1C[C@@]1(O)S(C)(=O)=O: 0.0
C[Si](C)(C)[C@@H]1C[C@]1(O)S(C)(=O)=O: 1.6

C6H6O6 (±0.2 kcal/mol):

O=C(O)C(=O)/C=C\[C@@H](O)C(=O)O: 2.3
O=C(O)C(=O)/C=C/[C@@H](O)C(=O)O: 0.0

C6H8N2O2 (±0.5 kcal/mol):

N#C/C=N/C(=O)CCCO: 13.1
N#CC/C=N/C(=O)CCO: 7.3
N#CCC(=O)/N=C/CCO: 7.1
C#CCC(=O)NCC(N)=O: 3.2
CO/C=N/C(=O)CCC#N: 1.7
C=CCC(=O)/N=C/C(N)=O: 0.0